## Calculated electron affinities of radicals (gas phase, 298.15 K, ±0.4 kcal/mol)

radical: anion; electron affinity (kcal/mol)
- [C]#CC1=CC(CC#N)C1: [C-]#CC1=CC(CC#N)C1; 80.7
- C#CC1=CC([CH]C#N)C1: C#CC1=CC([CH-]C#N)C1; 39.1
- [C]#CC1=CCC1: [C-]#CC1=CCC1; 71.2
- [C]#CC1C=CC1: [C-]#CC1C=CC1; 67.7
- [C]#CCC1=CC(Cl)C1: [C-]#CCC1=CC(Cl)C1; 74.3
- [C]#CCC1C=CC1: [C-]#CCC1C=CC1; 67.1